Computed isomers of C6H7NO4 (gas phase, 298.15 K, ±0.5 kcal/mol)

isomer	relative enthalpy (kcal/mol)
NC(=O)/C=C/C(=O)CC(=O)O	0.0
CC(=O)O[C@@H](O)C(=O)CC#N	13.3
CC(=O)O[C@@](O)(C#N)CC=O	19.1
NC(=O)C(=O)/C=C\[C@@H](O)C=O	23.4
N#C[C@@](O)(C[C@H]1CO1)C(=O)O	38.8
O=C(O)C/C=C/C=C/[N+](=O)[O-]	81.3
CC(=O)O/C=C\C=C\[N+](=O)[O-]	88.2
CC(=O)CC(=O)/C=C/[N+](=O)[O-]	91.0
O=C(O)CC=C=CC[N+](=O)[O-]	97.0
CC(=O)OCC=C=C[N+](=O)[O-]	108.0
CC#CCC(=O)[C@@H](O)[N+](=O)[O-]	113.5
C#C[C@@H](O)CC(=O)C[N+](=O)[O-]	121.5